Effects of one substituent, calculated (gas phase, 298.15 K, ±2 kJ/mol):

Deprotonation enthalpy

| substituent | molecule | product | deprotonation enthalpy (kJ/mol) |
| --- | --- | --- | --- |
| methylsulfonyl | CS(=O)(=O)C1CCN(S(C)(=O)=O)C(=O)C1 | CS(=O)(=O)C1[CH-]C(=O)N(S(C)(=O)=O)CC1 | 1427.3 |
| cyano | CS(=O)(=O)N1CCC(C#N)CC1=O | CS(=O)(=O)N1CCC(C#N)[CH-]C1=O | 1442.5 |
| fluoro | CS(=O)(=O)N1CCC(F)CC1=O | CS(=O)(=O)N1CCC(F)[CH-]C1=O | 1444.8 |
| acetamido | CC(=O)NC1CCN(S(C)(=O)=O)C(=O)C1 | CC(=O)NC1[CH-]C(=O)N(S(C)(=O)=O)CC1 | 1446.9 |
| formyl | CS(=O)(=O)N1CCC(C=O)CC1=O | CS(=O)(=O)N1CCC(C=O)[CH-]C1=O | 1451.6 |
| hydroxy | CS(=O)(=O)N1CCC(O)CC1=O | CS(=O)(=O)N1CCC(O)[CH-]C1=O | 1454.0 |
| methylthio | CSC1CCN(S(C)(=O)=O)C(=O)C1 | CSC1[CH-]C(=O)N(S(C)(=O)=O)CC1 | 1456.1 |
| methoxycarbonyl | COC(=O)C1CCN(S(C)(=O)=O)C(=O)C1 | COC(=O)C1[CH-]C(=O)N(S(C)(=O)=O)CC1 | 1468.6 |
| hydroxymethyl | CS(=O)(=O)N1CCC(CO)CC1=O | CS(=O)(=O)N1CCC(CO)[CH-]C1=O | 1471.1 |
| phenyl | CS(=O)(=O)N1CCC(c2ccccc2)CC1=O | CS(=O)(=O)N1CCC(c2ccccc2)[CH-]C1=O | 1474.5 |
| ethynyl | C#CC1CCN(S(C)(=O)=O)C(=O)C1 | C#CC1[CH-]C(=O)N(S(C)(=O)=O)CC1 | 1476.2 |
| dimethylamino | CN(C)C1CCN(S(C)(=O)=O)C(=O)C1 | CN(C)C1[CH-]C(=O)N(S(C)(=O)=O)CC1 | 1477.9 |
| aminomethyl | CS(=O)(=O)N1CCC(CN)CC1=O | CS(=O)(=O)N1CCC(CN)[CH-]C1=O | 1478.9 |
| tert-butyl | CC(C)(C)C1CCN(S(C)(=O)=O)C(=O)C1 | CC(C)(C)C1[CH-]C(=O)N(S(C)(=O)=O)CC1 | 1480.5 |
| amino | CS(=O)(=O)N1CCC(N)CC1=O | CS(=O)(=O)N1CCC(N)[CH-]C1=O | 1480.8 |
| cyclopropyl | CS(=O)(=O)N1CCC(C2CC2)CC1=O | CS(=O)(=O)N1CCC(C2CC2)[CH-]C1=O | 1485.1 |
| isopropyl | CC(C)C1CCN(S(C)(=O)=O)C(=O)C1 | CC(C)C1[CH-]C(=O)N(S(C)(=O)=O)CC1 | 1487.0 |
| ethyl | CCC1CCN(S(C)(=O)=O)C(=O)C1 | CCC1[CH-]C(=O)N(S(C)(=O)=O)CC1 | 1488.1 |
| methyl | CC1CCN(S(C)(=O)=O)C(=O)C1 | CC1[CH-]C(=O)N(S(C)(=O)=O)CC1 | 1489.5 |
| H | CS(=O)(=O)N1CCCCC1=O | CS(=O)(=O)N1CCC[CH-]C1=O | 1493.5 |

| substituent | molecule | product | deprotonation enthalpy (kJ/mol) |
| --- | --- | --- | --- |
| 2-thienyl | O=C(CBr)C(O)c1cccs1 | O=C(CBr)[C-](O)c1cccs1 | 1408.4 |
| methylthio | CSC(O)C(=O)CBr | CS[C-](O)C(=O)CBr | 1434.7 |
| benzyl | O=C(CBr)C(O)Cc1ccccc1 | O=C(CBr)[C-](O)Cc1ccccc1 | 1452.6 |
| chloro | O=C(CBr)C(O)Cl | O=C(CBr)[C-](O)Cl | 1453.5 |
| aminomethyl | NCC(O)C(=O)CBr | NC[C-](O)C(=O)CBr | 1460.1 |
| H | O=C(CO)CBr | O=C([CH-]O)CBr | 1461.0 |

Proton affinity

| substituent | molecule | product | proton affinity (kJ/mol) |
| --- | --- | --- | --- |
| trifluoromethyl | O=C(OCCl)OCC(F)(F)F | [OH+]=C(OCCl)OCC(F)(F)F | 774.9 |
| cyanomethyl | N#CCCOC(=O)OCCl | N#CCCOC(=[OH+])OCCl | 800.0 |
| mercapto | O=C(OCS)OCCl | [OH+]=C(OCS)OCCl | 801.6 |
| formyl | O=CCOC(=O)OCCl | O=CCOC(=[OH+])OCCl | 803.8 |
| H | COC(=O)OCCl | COC(=[OH+])OCCl | 804.2 |
| carboxy | O=C(O)COC(=O)OCCl | O=C(O)COC(=[OH+])OCCl | 819.0 |